# Reaction energies, calculated (gas phase, 298.15 K, from a machine-learned potential, ±2 kJ/mol)

{"reaction": "O=C(O)N(O)S + methylamine (CN) = CNC(=O)N(O)S + water (O)", "type": "condensation of the acid with methylamine", "heat_of_reaction_kj_per_mol": -39, "gibbs_energy_of_reaction_kj_per_mol": -37}
{"reaction": "O=C(O)N(O)S + methanol (CO) = COC(=O)N(O)S + water (O)", "type": "esterification with methanol", "heat_of_reaction_kj_per_mol": -21, "gibbs_energy_of_reaction_kj_per_mol": -16}
{"reaction": "O=C(O)N(O)S + water (O) = O=C(O)O + ONS", "type": "hydrolysis of the C(=O)-N bond", "heat_of_reaction_kj_per_mol": -5, "gibbs_energy_of_reaction_kj_per_mol": -9}
{"reaction": "O=C(O)N(S)C1CCC1 + methanol (CO) = COC(=O)N(S)C1CCC1 + water (O)", "type": "esterification with methanol", "heat_of_reaction_kj_per_mol": -12, "gibbs_energy_of_reaction_kj_per_mol": -8}
{"reaction": "O=C(O)N(S)C1CCC1 + chlorine (ClCl) = O=C(O)N(S)C1(Cl)CCC1 + hydrogen chloride (Cl)", "type": "chlorination of a saturated carbon", "heat_of_reaction_kj_per_mol": -131, "gibbs_energy_of_reaction_kj_per_mol": -127}
{"reaction": "O=C(O)N(S)C1CCC1 + water (O) = O=C(O)O + SNC1CCC1", "type": "hydrolysis of the C(=O)-N bond", "heat_of_reaction_kj_per_mol": 15, "gibbs_energy_of_reaction_kj_per_mol": 11}
{"reaction": "O=C(O)N(S)C1CCC1 + hydrogen ([H][H]) = CCC(C)N(S)C(=O)O", "type": "opening of the four-membered ring with hydrogen", "heat_of_reaction_kj_per_mol": -145, "gibbs_energy_of_reaction_kj_per_mol": -114}